A distorted molecule, calculated positions (Å) and forces (eV/Å, ±0.009). Atoms in the order of the SMILES, hydrogens last

CCC[C@H](COC)C(=O)O

Energy above the relaxed shape: 7.787 eV

atom x y z Fx Fy Fz
C1 2.858 -0.588 -2.058 8.900 -1.915 -1.511
C2 1.646 -0.026 -1.873 -6.778 2.420 4.642
C3 1.238 -0.047 -0.274 -9.083 -7.704 -7.875
C4 -0.324 0.317 0.002 2.441 2.693 1.196
C5 -0.613 -0.071 1.541 1.786 17.861 -2.989
O6 -1.972 0.797 1.759 3.768 -3.220 -2.809
C7 -2.410 0.321 2.920 -0.634 9.937 4.277
C8 -1.378 -0.254 -0.902 2.547 -7.479 5.063
O9 -1.681 -1.533 -0.632 0.008 6.102 -2.669
O10 -1.666 0.601 -1.788 -5.698 -1.658 -4.642
H11 3.177 -0.420 -3.204 -0.154 -0.644 2.521
H12 3.648 -0.042 -1.348 -1.232 -0.973 -1.801
H13 3.036 -1.690 -1.764 -0.835 1.575 -0.710
H14 0.845 -0.566 -2.416 0.157 0.744 0.290
H15 1.581 1.055 -1.929 0.220 0.197 -1.486
H16 1.026 -1.253 -0.113 1.081 2.207 -0.303
H17 1.823 0.110 0.432 5.540 2.646 5.952
H18 -0.360 1.447 -0.288 -0.183 -1.473 1.619
H19 -0.724 -0.945 1.620 -2.027 -12.443 1.551
H20 0.240 0.466 2.249 -2.358 -1.642 -1.644
H21 -2.554 -0.585 3.176 -0.669 -6.960 0.578
H22 -1.636 0.787 3.742 -1.749 -1.239 -1.003
H23 -3.410 0.890 3.146 1.559 -1.034 -0.232
H24 -2.521 0.119 -2.366 3.393 2.001 1.985